**Calculated conformers of COc1cccc(C2CC2)c1 (isolated molecules, atoms numbered as in the SMILES, hydrogens last, ±0.1 kcal/mol)**

conformer: shape | relative energy (kcal/mol)
1: C1-O2-C3-C4 1°; C6-C7-C8-C9 -35° | 0.00
2: C1-O2-C3-C4 180°; C6-C7-C8-C9 35° | 0.17
3: C1-O2-C3-C4 179°; C6-C7-C8-C9 114° | 1.00
4: C1-O2-C3-C4 179°; C6-C7-C8-C9 56° | 1.03
5: C1-O2-C3-C4 1°; C6-C7-C8-C9 56° | 1.07